**Proton affinities, computed (isolated molecules, 298.15 K, ±0.5 kcal/mol)**

**OCC1CCCCS1**

ion formed	atom	proton affinity (kcal/mol)
OCC1CCCC[SH+]1	S	207.8

**OCCc1cn[nH]c1**

ion formed	atom	proton affinity (kcal/mol)
OCCc1c[nH][nH+]c1	N	220.1
[OH2+]CCc1cn[nH]c1	O	192.8